Enthalpies of isomers, computed (gas phase, 298.15 K):

C6H7ClO2 (±1.7 kJ/mol)

| isomer | ΔH relative to the lowest isomer listed (kJ/mol) |
| --- | --- |
| O=C[C@H]1CC[C@H](Cl)C1=O | 0.0 |
| C=C(Cl)/C=C/CC(=O)O | 6.0 |
| O=C(Cl)CC(=O)C1CC1 | 39.9 |
| C=C/C=C(\O)C(=O)CCl | 62.0 |
| O=C(O)CCC=C=CCl | 76.8 |
| CC(=O)O[C@H]1C=C1CCl | 162.5 |

C7H9NOS2 (±2 kJ/mol)

| isomer | ΔH relative to the lowest isomer listed (kJ/mol) |
| --- | --- |
| CSc1cscc1NC(C)=O | 0.0 |
| CSc1ccc(NC(C)=O)s1 | 18.3 |
| CSc1cccnc1[S@](C)=O | 141.0 |

C12H16N2O (±1 kJ/mol)

| isomer | ΔH relative to the lowest isomer listed (kJ/mol) |
| --- | --- |
| CC(=O)NC/C=N/CCc1ccccc1 | 0.0 |
| CC(=O)NC/C=N\CCc1ccccc1 | 13.8 |

C9H10O3 (±0.9 kJ/mol)

| isomer | ΔH relative to the lowest isomer listed (kJ/mol) |
| --- | --- |
| CC(=O)C[C@H]1O[C@H]1c1ccco1 | 0.0 |
| CC(=O)C[C@H]1O[C@@H]1c1ccco1 | 0.8 |

C10H10O4 (±3 kJ/mol)

| isomer | ΔH relative to the lowest isomer listed (kJ/mol) |
| --- | --- |
| COC(=O)c1ccc(CC(=O)O)cc1 | 0.0 |
| CC(=O)Oc1ccc(CC(=O)O)cc1 | 3.0 |
| COC(=O)c1ccc(OC(C)=O)cc1 | 36.0 |
| COC(=O)CC(=O)Oc1ccccc1 | 61.0 |
| COCOC(=O)c1cccc(C=O)c1 | 121.4 |

C13H10F3NO (±1.2 kJ/mol)

| isomer | ΔH relative to the lowest isomer listed (kJ/mol) |
| --- | --- |
| N#Cc1ccc([C@H]2CC[C@H](C(F)(F)F)C2=O)cc1 | 0.0 |
| N#Cc1ccc([C@H]2CC[C@@H](C(F)(F)F)C2=O)cc1 | 0.3 |

C7H13NO2S (±0.9 kJ/mol)

| isomer | ΔH relative to the lowest isomer listed (kJ/mol) |
| --- | --- |
| CS(=O)(=O)C/C=N/CC1CC1 | 0.0 |
| CS(=O)(=O)C/C=N\CC1CC1 | 23.7 |

C15H24N4O4S (±4 kJ/mol)

| isomer | ΔH relative to the lowest isomer listed (kJ/mol) |
| --- | --- |
| CC(C)(NC(=O)[C@H]1O[C@@H](C(C)(C)C)C[C@H]1O)C(=O)Nc1nncs1 | 0.0 |
| CC(=O)N[C@]1(C)[C@@H](C)c2ccc(S(C)(=O)=O)cc2N(CO)[C@@H]1NN | 113.7 |
| COC(=O)[C@H](C)O[C@]1(Oc2cc[nH]c2)CNC[C@@H]2NCN[C@@H]2SC1 | 223.1 |
| NC(=O)c1conc1NS(=O)(=O)[C@H]1CC[C@@H]1CCC1CCNCC1 | 233.1 |
| COc1cnnc(OC[C@H]2C[C@H](S(=O)(=O)NC3CCCC3)CN2)c1 | 254.7 |
| CNc1cnc(S(=O)(=O)CC[C@H]2CCC[C@H]3COC[C@H]23)c(NO)n1 | 269.5 |
| O=S(=O)(N[C@H]1Cc2conc2C1)[C@@H]1CCC[C@H]2NCNC[C@@H]2OC1 | 324.2 |
| CS[C@H]1OC[C@@H](C(=O)N(C)c2ccncc2NO)C[C@H](C)[C@@H]1NO | 410.5 |